## Bond dissociation enthalpy by substituent (calculated, isolated molecules, 298.15 K, machine-learned potential, ±2 kJ/mol)

substituent,molecule,product,bond dissociation enthalpy (kJ/mol)
cyclopropyl,O=CCC(=S)OCC1CC1,[O]C(=S)CC=O + [CH2]C1CC1,266
methylsulfonyl,CS(=O)(=O)COC(=S)CC=O,[CH2]S(C)(=O)=O + [O]C(=S)CC=O,265
acetamido,CC(=O)NCOC(=S)CC=O,[CH2]NC(C)=O + [O]C(=S)CC=O,262
methoxycarbonyl,COC(=O)COC(=S)CC=O,[CH2]C(=O)OC + [O]C(=S)CC=O,247
H,COC(=S)CC=O,[CH3] + [O]C(=S)CC=O,267